Calculated bond dissociation enthalpies (gas phase, 298.15 K, ±0.02 eV)

**CC(=O)NC1CCS1**

bond	radicals formed	bond dissociation enthalpy (eV)
C-C	[CH3] + O=[C]NC1CCS1	3.842
C-N	CC([NH])=O + [CH]1CCS1	3.992
C-H	CC(=O)N[C]1CCS1 + [H]	4.022
C-H	CC(=O)NC1C[CH]S1 + [H]	4.084
C-N	C[C]=O + [NH]C1CCS1	4.112
C-H	[CH2]C(=O)NC1CCS1 + [H]	4.261
C-H	CC(=O)NC1[CH]CS1 + [H]	4.327
N-H	CC(=O)[N]C1CCS1 + [H]	4.564

**CSCC(N)(O)F**

bond	radicals formed	bond dissociation enthalpy (eV)
C-S	[CH3] + NC(O)(F)C[S]	3.239
C-S	C[S] + [CH2]C(N)(O)F	3.338
C-C	[CH2]SC + N[C](O)F	3.747
C-H	[CH2]SCC(N)(O)F + [H]	4.138
C-N	CSC[C](O)F + [NH2]	4.191
C-H	CS[CH]C(N)(O)F + [H]	4.222
C-O	CSC[C](N)F + [OH]	4.528
N-H	CSCC([NH])(O)F + [H]	4.647
O-H	CSCC(N)([O])F + [H]	4.651
C-F	CSC[C](N)O + [F]	5.192

**C=C(O)CBr**

bond	radicals formed	bond dissociation enthalpy (eV)
C-Br	[CH2]C(=C)O + [Br]	2.499
O-H	C=C([O])CBr + [H]	3.722
C-H	C=C(O)[CH]Br + [H]	3.752
C-C	C=[C]O + [CH2]Br	4.365
C-O	C=[C]CBr + [OH]	4.653
C-H	[CH]=C(O)CBr + [H]	4.957

**Fc1nc(Br)ns1**

bond	radicals formed	bond dissociation enthalpy (eV)
C-Br	Fc1n[c]ns1 + [Br]	3.460
C-F	[F] + Brc1n[c]sn1	5.363

**CCc1nc(OC)co1**

bond	radicals formed	bond dissociation enthalpy (eV)
C-O	CCc1nc([O])co1 + [CH3]	2.499
C-C	[CH3] + [CH2]c1nc(OC)co1	3.254
C-H	C[CH]c1nc(OC)co1 + [H]	3.671
C-H	[CH2]Oc1coc(CC)n1 + [H]	4.248
C-H	[CH2]Cc1nc(OC)co1 + [H]	4.439
C-O	CCc1n[c]co1 + C[O]	4.626
C-C	[CH2]C + COc1co[c]n1	4.860
C-H	CCc1nc(OC)[c]o1 + [H]	5.246

**CC(O)C(=O)OCF**

bond	radicals formed	bond dissociation enthalpy (eV)
C-C	[CH3] + O=C([CH]O)OCF	3.285
C-H	C[C](O)C(=O)OCF + [H]	3.526
C-O	C[CH]C(=O)OCF + [OH]	3.841
C-C	C[CH]O + O=[C]OCF	3.900
C-O	CC(O)[C]=O + [O]CF	4.132
C-O	CC(O)C([O])=O + [CH2]F	4.151
C-H	CC(O)C(=O)O[CH]F + [H]	4.422
C-H	[CH2]C(O)C(=O)OCF + [H]	4.468
O-H	CC([O])C(=O)OCF + [H]	4.777
C-F	[CH2]OC(=O)C(C)O + [F]	4.985